Reaction enthalpies from bond strengths, computed (isolated molecules, 298.15 K, bond dissociation enthalpies in kJ/mol, machine-learned potential, ±2 kJ/mol):

CNc1cnon1 + OO (hydrogen peroxide) -> ONc1cnon1 + CO (methanol); broken N-C in CNc1cnon1 320.8, O-O in OO (hydrogen peroxide) 209.5; formed N-O in ONc1cnon1 217.6, C-O in CO (methanol) 384.1; ΔH 530.3 - 601.7 = -71.4 kJ/mol

CNc1cscc1C + [H][H] (hydrogen) -> Cc1cscc1N + C (methane); broken N-C in CNc1cscc1C 290.0, H-H in [H][H] (hydrogen) 435.4; formed N-H in Cc1cscc1N 364.3, C-H in C (methane) 438.0; ΔH 725.4 - 802.3 = -76.9 kJ/mol